## Bond lengths and angles of C/N=C(/CB(O)O)C1CC1, computed (isolated molecules, atoms numbered as in the SMILES, hydrogens last)

{"bond": "C1-N2", "length_angstrom": 1.456}
{"bond": "N2=C3", "length_angstrom": 1.281}
{"bond": "C3-C4", "length_angstrom": 1.508}
{"bond": "C4-B5", "length_angstrom": 1.588}
{"bond": "B5-O6", "length_angstrom": 1.349}
{"bond": "B5-O7", "length_angstrom": 1.368}
{"bond": "C3-C8", "length_angstrom": 1.485}
{"bond": "C8-C9", "length_angstrom": 1.510}
{"bond": "C9-C10", "length_angstrom": 1.491}
{"bond": "C10-C8", "length_angstrom": 1.517}
{"bond": "C1-H11", "length_angstrom": 1.091}
{"bond": "C1-H12", "length_angstrom": 1.086}
{"bond": "C1-H13", "length_angstrom": 1.092}
{"bond": "C4-H14", "length_angstrom": 1.092}
{"bond": "C4-H15", "length_angstrom": 1.096}
{"bond": "O6-H16", "length_angstrom": 0.982}
{"bond": "O7-H17", "length_angstrom": 0.959}
{"bond": "C8-H18", "length_angstrom": 1.078}
{"bond": "C9-H19", "length_angstrom": 1.078}
{"bond": "C9-H20", "length_angstrom": 1.079}
{"bond": "C10-H21", "length_angstrom": 1.079}
{"bond": "C10-H22", "length_angstrom": 1.079}

{"angle": "C1-N2-C3", "value_degrees": 120.1}
{"angle": "N2-C3-C4", "value_degrees": 118.5}
{"angle": "N2-C3-C8", "value_degrees": 123.2}
{"angle": "C4-C3-C8", "value_degrees": 118.2}
{"angle": "C3-C4-B5", "value_degrees": 117.5}
{"angle": "C4-B5-O6", "value_degrees": 123.4}
{"angle": "C4-B5-O7", "value_degrees": 116.2}
{"angle": "O6-B5-O7", "value_degrees": 120.4}
{"angle": "C3-C8-C9", "value_degrees": 121.3}
{"angle": "C3-C8-C10", "value_degrees": 119.5}
{"angle": "C9-C8-C10", "value_degrees": 59.0}
{"angle": "C8-C9-C10", "value_degrees": 60.7}
{"angle": "C9-C10-C8", "value_degrees": 60.3}